# Bonds broken and formed (calculated, isolated molecules, 298.15 K, bond dissociation enthalpies in kcal/mol, from a machine-learned potential, ±0.5 kcal/mol)

CC(=O)N1CCC(CN)C1 + Cl -> NCCl + CC(=O)N1CCCC1: ΔH 3.9 kcal/mol
  broken: C-C in CC(=O)N1CCC(CN)C1 81.8, Cl-H in Cl 103.0
  formed: C-Cl in NCCl 81.9, C-H in CC(=O)N1CCCC1 99.0